## Tautomers (calculated, isolated molecules, 298.15 K, ±3 kJ/mol)

| tautomer A | tautomer B | ΔH (A to B) (kJ/mol) | ΔG (A to B) (kJ/mol) |
| --- | --- | --- | --- |
| C=C(O)Oc1cccc(C(=O)OC=C(C)O)c1 | CC(=O)COC(=O)c1cccc(OC(C)=O)c1 | -142.5 | -144.4 |
| CC(=O)Oc1cccc(C(=O)OC=C(C)O)c1 | CC(=O)COC(=O)c1cccc(OC(C)=O)c1 | -37.3 | -37.5 |
| C=C(O)COC(=O)c1cccc(OC(=C)O)c1 | CC(=O)COC(=O)c1cccc(OC(C)=O)c1 | -142.4 | -148.0 |
| C=C(O)COC(=O)c1cccc(OC(C)=O)c1 | CC(=O)COC(=O)c1cccc(OC(C)=O)c1 | -40.8 | -44.2 |